Enthalpies of homolysis of C=CC(CC(=O)O)OCC=CP(C)C, computed (gas phase, 298.15 K, ±0.03 eV):

bond  radicals formed                                   enthalpy of homolysis (eV)
C-C   C=C[CH]OCC=CP(C)C + [CH2]C(=O)O                   3.001
C-P   C=CC(CC(=O)O)OCC=C[P]C + methyl radical, [CH3]    3.023
C-O   C=CC([O])CC(=O)O + [CH2]C=CP(C)C                  3.144
C-O   C=C[CH]CC(=O)O + CP(C)C=CC[O]                     3.186
C-H   C=CC(CC(=O)O)O[CH]C=CP(C)C + hydrogen atom, [H]   3.482
C-H   C=C[C](CC(=O)O)OCC=CP(C)C + hydrogen atom, [H]    3.673
C-P   [CH]=CCOC(C=C)CC(=O)O + C[P]C                     3.711
C-C   [CH2]C(C=C)OCC=CP(C)C + O=[C]O                    4.079
C-H   C=CC([CH]C(=O)O)OCC=CP(C)C + hydrogen atom, [H]   4.158
C-C   [CH2]OC(C=C)CC(=O)O + [CH]=CP(C)C                 4.221
C-C   vinyl radical, [CH]=C + CP(C)C=CCO[CH]CC(=O)O     4.239
C-H   [CH2]P(C)C=CCOC(C=C)CC(=O)O + hydrogen atom, [H]  4.250
C-H   C=CC(CC(=O)O)OCC=[C]P(C)C + hydrogen atom, [H]    4.400
C-H   C=CC(CC(=O)O)OC[C]=CP(C)C + hydrogen atom, [H]    4.644
O-H   C=CC(CC([O])=O)OCC=CP(C)C + hydrogen atom, [H]    4.754
C-H   C=[C]C(CC(=O)O)OCC=CP(C)C + hydrogen atom, [H]    4.755
C-O   C=CC(C[C]=O)OCC=CP(C)C + hydroxyl radical, [OH]   4.759
C-H   [CH]=CC(CC(=O)O)OCC=CP(C)C + hydrogen atom, [H]   4.827